Acidities (calculated, gas phase, 298.15 K, ±0.03 eV)

CC(=O)c1ccnc(-c2ccc(Cl)cc2)n1:

ion formed: atom, deprotonation enthalpy (eV)
- [CH2-]C(=O)c1ccnc(-c2ccc(Cl)cc2)n1: C, 15.236

CC(=O)c1ccnc(-c2ccccc2)n1:

- [CH2-]C(=O)c1ccnc(-c2ccccc2)n1: C, 15.340

CC(=O)c1ccnc(Br)n1:

- [CH2-]C(=O)c1ccnc(Br)n1: C, 15.153